Geometry (calculated, gas phase, Å, at the energy minimum)

22
C10H9ClO2
H 0.44 -2.41 1.44
C 0.67 1.23 -1.24
O -0.92 -1.96 -0.77
H 0.43 -1.53 2.97
C 1.06 2.33 0.86
C -0.98 -0.81 1.56
H -0.89 -2.66 2.60
C -0.61 -0.88 -2.86
H 1.47 3.14 1.45
H 0.79 1.20 -2.31
C -0.01 0.20 -0.59
C -0.17 0.23 0.81
C -0.55 -0.97 -1.35
C -0.20 -1.94 2.18
H -1.14 0.01 -3.17
C 1.21 2.29 -0.51
H 1.74 3.08 -1.02
H -1.11 -1.77 -3.23
Cl 0.18 1.40 3.23
C 0.37 1.31 1.51
O -2.16 -0.65 1.70
H 0.40 -0.83 -3.27

Structure: CC(=O)c1cccc(Cl)c1C(C)=O

32
C11H17FNOP
H 1.55 3.33 -0.37
H -0.04 2.04 -1.74
F -4.14 -1.08 1.19
P 1.09 -0.64 -2.31
H 0.04 0.42 1.67
H 2.77 -2.25 -3.00
H -0.08 3.49 0.29
H 3.18 -1.58 -1.41
C 1.43 0.66 -1.04
C 0.73 2.79 0.11
H -0.03 -1.36 3.10
H 3.45 -0.63 -2.88
H 2.29 1.23 -1.42
H -0.72 -1.73 -1.08
O -2.04 -0.97 2.77
H 1.76 0.19 -0.10
C 2.79 -1.34 -2.40
H -0.65 0.13 3.85
C 0.28 1.63 -0.78
C 0.32 -1.97 -1.29
C -2.09 0.78 -0.91
N -3.16 0.11 -0.45
H 1.09 2.43 1.07
C -0.86 0.34 1.08
H 0.34 -2.89 -1.87
C -0.89 -0.90 3.59
C -0.92 0.92 -0.19
C -3.08 -0.42 0.73
C -1.95 -0.35 1.57
H 0.85 -2.12 -0.35
H -1.14 -1.45 4.49
H -2.18 1.20 -1.90

Structure: COc1cc([C@@H](C)CP(C)C)cnc1F

37
C15H18N2O2
N 1.71 0.30 0.60
C 2.32 3.34 -1.48
H 0.07 -4.37 -1.07
C -4.99 -0.76 0.83
C -2.44 -0.48 0.89
H 1.06 -3.71 -2.48
C -1.98 -1.13 -0.45
H 1.82 4.01 -2.17
H -1.72 -0.35 -1.17
C -0.06 -1.04 0.99
H 4.19 4.41 -1.61
N 0.51 0.13 0.33
C 0.14 -2.27 -1.25
C -3.67 -1.23 1.38
H -5.24 0.21 1.28
C 1.63 2.28 -0.92
C 0.44 -3.52 -1.62
H 4.14 0.99 0.98
H -4.93 -0.60 -0.25
C -1.25 -0.60 1.84
H 0.60 2.09 -1.16
H -5.77 -1.48 1.06
O -3.59 -2.17 2.14
H -1.45 -1.38 2.58
H 5.97 3.67 -0.38
O 5.62 2.90 0.07
C 4.31 2.73 -0.28
H -1.03 -2.85 0.43
H -2.74 -1.76 -0.91
C -0.73 -1.93 -0.08
C 2.30 1.44 -0.03
H 0.52 -1.44 -1.82
H 0.72 -1.56 1.55
C 3.64 1.66 0.29
C 3.66 3.58 -1.16
H -1.04 0.33 2.37
H -2.72 0.56 0.71

Structure: C=C[C@@H]1C[C@@H](C(C)=O)C[C@@H]1/N=N/c1cccc(O)c1

37
C15H18N2O2
C 1.49 1.94 0.49
C 1.04 2.45 1.84
H 0.28 -1.12 -2.37
C -1.82 -2.63 1.65
H 0.22 1.83 2.20
C -0.33 0.99 -2.40
H 1.87 2.38 2.54
H -0.55 -1.72 -4.58
C -0.78 2.45 -0.58
H -1.12 2.61 0.44
C 0.83 -2.57 2.50
O 2.42 1.17 0.41
H 1.75 0.83 -1.74
H 1.11 3.49 -0.86
H -2.84 -2.63 1.30
C -1.35 -3.57 2.56
N -1.49 -0.74 0.22
C 0.39 -1.63 1.58
C -0.03 -3.54 2.99
H -1.16 0.01 -4.83
H 0.68 3.48 1.78
N -0.66 0.11 -0.16
C -1.17 1.07 -1.12
C 0.75 2.46 -0.74
C 1.03 1.61 -1.99
H 1.44 2.19 -2.81
C -0.22 -0.38 -2.99
H -0.82 1.64 -3.13
H 0.35 -4.27 3.70
H 1.06 -0.87 1.19
H -2.02 -4.33 2.94
H 2.61 -1.87 2.53
C -0.94 -1.67 1.17
O 2.12 -2.58 2.95
C -0.67 -0.72 -4.19
H -1.23 3.21 -1.21
H -2.24 0.93 -1.28

Structure: C=C[C@@H]1C[C@H](C(C)=O)C[C@@H]1/N=N/c1cccc(O)c1

23
C8H13ClO
H 2.48 -1.25 -0.42
H 1.21 1.98 -0.88
H -1.79 -0.67 1.08
H 3.09 -0.52 1.16
C -1.18 -1.26 0.39
C 0.38 1.71 -1.53
Cl -0.32 3.24 -2.14
C -0.08 -0.42 -0.25
H -1.08 1.48 0.02
C -2.11 -1.91 -0.61
C 2.27 -0.68 0.47
O -1.97 -1.87 -1.80
H -0.05 0.19 2.52
H -1.48 0.66 -1.48
C 1.06 -0.18 0.71
H 0.31 -0.99 -1.10
C 0.77 0.63 1.95
C -0.67 0.89 -0.80
H 0.46 1.64 1.69
H -0.75 -2.07 0.98
H -2.95 -2.47 -0.16
H 1.65 0.69 2.59
H 0.76 1.17 -2.39

Structure: C=C(C)[C@@H](CC=O)CCCl

22
C7H9F3O3
C -1.11 -0.76 -0.20
F 1.85 2.98 0.45
C -1.38 -1.73 -2.46
H -1.53 0.15 -0.64
C 2.29 0.73 -0.09
H -2.51 -0.43 2.69
H 2.92 1.05 -0.92
C -1.13 -1.90 -1.16
H -0.98 0.35 2.21
O 0.43 0.98 -1.59
F 3.53 2.03 1.41
F 1.51 1.52 1.99
H -0.92 -2.87 -0.73
C 2.29 1.82 0.95
C 0.90 0.45 -0.62
O 0.28 -0.45 0.15
C -1.94 -0.04 1.86
H 2.71 -0.16 0.37
H -2.50 0.76 1.37
H -1.58 -0.75 -2.86
H -1.39 -2.57 -3.14
O -1.74 -1.13 0.96

Structure: C=C[C@@H](OC)OC(=O)CC(F)(F)F